**Calculated reaction energies (isolated molecules, 298.15 K, machine-learned potential, ±3 kJ/mol)**

reaction                                                                                  type                                             heat of reaction (kJ/mol)  Gibbs energy of reaction (kJ/mol)
CC(=O)C1CCCCC1C#N + methylamine, CN -> CN=C(C)C1CCCCC1C#N + water, O                      imine formation with methylamine                 -6                         -3
CC(=O)C1CCCCC1C#N + chlorine, ClCl -> CC(=O)C1(Cl)CCCCC1C#N + hydrogen chloride, Cl       chlorination of a saturated carbon               -122                       -118
CC(=O)C1CCCCC1C#N + water, O -> CC(O)(O)C1CCCCC1C#N                                       hydration of the carbonyl group                  -22                        29
CC(=O)C1CCCCC1C#N + methanol, CO -> COC(C)(O)C1CCCCC1C#N                                  addition of methanol to the carbonyl group       -41                        17
C#CC1CCCC(OC)O1 + methane, C -> acetylene, C#C + COC1CCCC(C)O1                            exchange of groups with methane                  11                         12
C#CC1CCCC(OC)O1 + hydrogen, [H][H] -> C=CC1CCCC(OC)O1                                     hydrogenation of the C#C bond to C=C             -179                       -142
C#CC1CCCC(OC)O1 + chlorine, ClCl -> C#CC1CCCC(Cl)(OC)O1 + hydrogen chloride, Cl           chlorination of a saturated carbon               -138                       -134
C#CC1CCCC(OC)O1 + chlorine, ClCl -> C#CC1CCCC(OCCl)O1 + hydrogen chloride, Cl             chlorination of a saturated carbon               -129                       -125
COc1coc(F)c1N + chlorine, ClCl -> COc1c(Cl)oc(F)c1N + hydrogen chloride, Cl               chlorination of the aromatic ring                -99                        -98
COc1coc(F)c1N + nitric acid, O[N+](=O)[O-] -> COc1c([N+](=O)[O-])oc(F)c1N + water, O      nitration of the aromatic ring with nitric acid  -99                        -94
COc1coc(F)c1N + chlorine, ClCl -> Nc1c(OCCl)coc1F + hydrogen chloride, Cl                 chlorination of a saturated carbon               -124                       -121
Cc1ncn(P(C)C)n1 + chlorine, ClCl -> Cc1ncn(P(C)CCl)n1 + hydrogen chloride, Cl             chlorination of a saturated carbon               -105                       -103
Cc1ncn(P(C)C)n1 + nitric acid, O[N+](=O)[O-] -> Cc1nc([N+](=O)[O-])n(P(C)C)n1 + water, O  nitration of the aromatic ring with nitric acid  -83                        -76
Cc1ncn(P(C)C)n1 + chlorine, ClCl -> CP(C)n1cnc(CCl)n1 + hydrogen chloride, Cl             chlorination of a saturated carbon               -105                       -102